Calculated positions (Å), relaxed molecules. Atoms in the order of the SMILES, hydrogens last

**C#CC[C@@H](Cl)Cc1ccc([N+](=O)[O-])cc1**

25
C#CC[C@@H](Cl)Cc1ccc([N+](=O)[O-])cc1
C -3.61 0.12 -1.62
C -3.08 -0.09 -0.56
C -2.43 -0.32 0.73
C -1.86 0.98 1.30
Cl -1.22 0.62 2.94
C -0.78 1.62 0.44
C 0.38 0.72 0.11
C 0.36 -0.06 -1.05
C 1.41 -0.91 -1.36
C 2.49 -0.97 -0.49
N 3.61 -1.86 -0.81
O 4.54 -1.91 -0.02
O 3.54 -2.51 -1.85
C 2.55 -0.20 0.66
C 1.49 0.65 0.95
H -4.09 0.29 -2.55
H -3.16 -0.72 1.44
H -1.64 -1.05 0.63
H -2.66 1.70 1.46
H -0.42 2.52 0.95
H -1.26 1.94 -0.49
H -0.49 0.00 -1.71
H 1.40 -1.52 -2.25
H 3.41 -0.27 1.30
H 1.52 1.25 1.85

**CC#C[C@@H](NF)C(=O)O**

15
CC#C[C@@H](NF)C(=O)O
C -0.10 2.90 1.04
C 0.02 1.48 0.74
C 0.13 0.30 0.51
C 0.24 -1.12 0.19
N -0.87 -1.82 0.82
F -0.64 -3.19 0.48
C 0.21 -1.28 -1.33
O -0.80 -1.42 -1.97
O 1.44 -1.22 -1.86
H 0.65 3.21 1.76
H 0.02 3.49 0.14
H -1.08 3.12 1.47
H 1.17 -1.53 0.58
H -1.70 -1.62 0.26
H 1.33 -1.30 -2.82